**Computed bond strengths of C=Cc1cc(N)ccc1C(C)(C)C (isolated molecules, 298.15 K, from a machine-learned potential, ±0.02 eV)**

bond,radicals formed,bond dissociation enthalpy (eV)
C-C,vinyl radical ([CH]=C) + CC(C)(C)c1[c]cc(N)cc1,4.728
C-N,C=Cc1c[c]ccc1C(C)(C)C + amino radical ([NH2]),4.518
C-C,C=Cc1[c]ccc(N)c1 + tert-butyl radical (C[C](C)C),4.033
C-C,C=Cc1cc(N)ccc1[C](C)C + methyl radical ([CH3]),3.217
C-H,[CH]=Cc1cc(N)ccc1C(C)(C)C + hydrogen atom ([H]),4.826
C-H,C=[C]c1cc(N)ccc1C(C)(C)C + hydrogen atom ([H]),4.315
C-H,C=Cc1[c]c(N)ccc1C(C)(C)C + hydrogen atom ([H]),4.878
N-H,C=Cc1cc([NH])ccc1C(C)(C)C + hydrogen atom ([H]),3.921
C-H,C=Cc1cc(N)[c]cc1C(C)(C)C + hydrogen atom ([H]),4.903
C-H,C=Cc1cc(N)c[c]c1C(C)(C)C + hydrogen atom ([H]),4.766
C-H,[CH2]C(C)(C)c1ccc(N)cc1C=C + hydrogen atom ([H]),4.425